**Computed bond lengths and angles of CC/N=C/C=C\CC(=O)O (gas phase, atoms numbered as in the SMILES, hydrogens last)**

bond,length (Å)
C1-C2,1.519
C2-N3,1.455
N3=C4,1.276
C4-C5,1.462
C5=C6,1.342
C6-C7,1.498
C7-C8,1.528
C8=O9,1.201
C8-O10,1.333
C1-H11,1.088
C1-H12,1.089
C1-H13,1.088
C2-H14,1.095
C2-H15,1.091
C4-H16,1.094
C5-H17,1.082
C6-H18,1.083
C7-H19,1.090
C7-H20,1.086
O10-H21,0.990

angle,value (degrees)
C1-C2-N3,110.1
C2-N3-C4,118.2
N3-C4-C5,123.3
C4-C5-C6,126.2
C5-C6-C7,126.9
C6-C7-C8,111.2
C7-C8-O9,122.8
C7-C8-O10,114.9
O9-C8-O10,122.4